## Bond strengths, calculated (gas phase, 298.15 K, ±0.5 kcal/mol)

### C#Cc1nc(C=C)cs1

bond: radicals formed | bond dissociation enthalpy (kcal/mol)
- C-C: [C]#C + C=Cc1cs[c]n1 | 136.4
- C-C: C#Cc1n[c]cs1 + [CH]=C | 119.8
- C-H: [C]#Cc1nc(C=C)cs1 + [H] | 131.3
- C-H: C#Cc1nc([C]=C)cs1 + [H] | 110.6
- C-H: [CH]=Cc1csc(C#C)n1 + [H] | 112.6
- C-H: C#Cc1nc(C=C)[c]s1 + [H] | 118.3

### NC(CBr)Cc1ccccc1

- C-N: [NH2] + BrC[CH]Cc1ccccc1 | 84.0
- C-C: N[CH]Cc1ccccc1 + [CH2]Br | 84.2
- C-Br: [CH2]C(N)Cc1ccccc1 + [Br] | 72.6
- C-C: N[CH]CBr + [CH2]c1ccccc1 | 66.2
- C-C: [CH2]C(N)CBr + [c]1ccccc1 | 104.2
- N-H: [NH]C(CBr)Cc1ccccc1 + [H] | 102.1
- C-H: N[C](CBr)Cc1ccccc1 + [H] | 84.3
- C-H: NC([CH]Br)Cc1ccccc1 + [H] | 99.3
- C-H: NC([CH]c1ccccc1)CBr + [H] | 89.9
- C-H: NC(CBr)Cc1[c]cccc1 + [H] | 112.2
- C-H: NC(CBr)Cc1c[c]ccc1 + [H] | 112.5
- C-H: NC(CBr)Cc1cc[c]cc1 + [H] | 112.9

### CSc1ccnc(C2CC2)n1

- C-S: [CH3] + [S]c1ccnc(C2CC2)n1 | 77.0
- C-S: C[S] + [c]1ccnc(C2CC2)n1 | 84.6
- C-C: CSc1ccn[c]n1 + [CH]1CC1 | 113.4
- C-H: [CH2]Sc1ccnc(C2CC2)n1 + [H] | 95.0
- C-H: CSc1[c]cnc(C2CC2)n1 + [H] | 115.1
- C-H: CSc1c[c]nc(C2CC2)n1 + [H] | 106.7
- C-H: CSc1ccnc([C]2CC2)n1 + [H] | 103.3
- C-H: CSc1ccnc(C2[CH]C2)n1 + [H] | 110.4

### C=CCCC(=O)SCCl

- C-C: [CH]=C + [CH2]CC(=O)SCCl | 99.9
- C-C: [CH2]C=C + [CH2]C(=O)SCCl | 69.7
- C-C: [CH2]CC=C + O=[C]SCCl | 82.9
- C-S: C=CCC[C]=O + [S]CCl | 74.4
- C-S: C=CCCC(=O)[S] + [CH2]Cl | 72.5
- C-Cl: [CH2]SC(=O)CCC=C + [Cl] | 74.8
- C-H: [CH]=CCCC(=O)SCCl + [H] | 111.2
- C-H: C=[C]CCC(=O)SCCl + [H] | 108.9
- C-H: C=C[CH]CC(=O)SCCl + [H] | 86.8
- C-H: C=CC[CH]C(=O)SCCl + [H] | 92.1
- C-H: C=CCCC(=O)S[CH]Cl + [H] | 93.6

### CC=C=CC(C)C

- C-C: [CH3] + [CH]=C=CC(C)C | 79.8
- C-C: [CH]=C=CC + C[CH]C | 77.6
- C-C: C[CH]C=C=CC + [CH3] | 75.8
- C-H: [CH2]C=C=CC(C)C + [H] | 88.8
- C-H: C[C]=C=CC(C)C + [H] | 87.7
- C-H: CC=C=[C]C(C)C + [H] | 88.1
- C-H: CC=C=C[C](C)C + [H] | 84.2
- C-H: [CH2]C(C)C=C=CC + [H] | 102.2

### CC(=O)OC(O)C(O)CCC#N

- C-C: [CH3] + N#CCCC(O)C(O)O[C]=O | 96.2
- C-O: C[C]=O + N#CCCC(O)C([O])O | 100.1
- C-O: CC([O])=O + N#CCCC(O)[CH]O | 93.3
- C-O: CC(=O)O[CH]C(O)CCC#N + [OH] | 104.0
- C-C: CC(=O)O[CH]O + N#CCC[CH]O | 89.0
- C-O: CC(=O)OC(O)[CH]CCC#N + [OH] | 98.7
- C-C: CC(=O)OC(O)[CH]O + [CH2]CC#N | 89.1
- C-C: [CH2]C(O)C(O)OC(C)=O + [CH2]C#N | 85.0
- C-C: [CH2]CC(O)C(O)OC(C)=O + [C]#N | 121.9
- C-H: [CH2]C(=O)OC(O)C(O)CCC#N + [H] | 99.2
- C-H: CC(=O)O[C](O)C(O)CCC#N + [H] | 98.9
- O-H: CC(=O)OC([O])C(O)CCC#N + [H] | 108.7
- C-H: CC(=O)OC(O)[C](O)CCC#N + [H] | 93.8
- O-H: CC(=O)OC(O)C([O])CCC#N + [H] | 108.8
- C-H: CC(=O)OC(O)C(O)[CH]CC#N + [H] | 102.3
- C-H: CC(=O)OC(O)C(O)C[CH]C#N + [H] | 94.1

### CC(C)(C)c1nc(S)cc(CN)n1

- C-C: [CH3] + C[C](C)c1nc(S)cc(CN)n1 | 76.0
- C-C: C[C](C)C + NCc1cc(S)n[c]n1 | 98.7
- C-S: CC(C)(C)c1n[c]cc(CN)n1 + [SH] | 84.8
- C-C: CC(C)(C)c1n[c]cc(S)n1 + [CH2]N | 92.4
- C-N: [CH2]c1cc(S)nc(C(C)(C)C)n1 + [NH2] | 76.1
- C-H: [CH2]C(C)(C)c1nc(S)cc(CN)n1 + [H] | 102.5
- S-H: CC(C)(C)c1nc([S])cc(CN)n1 + [H] | 89.3
- C-H: CC(C)(C)c1nc(S)[c]c(CN)n1 + [H] | 114.7
- C-H: CC(C)(C)c1nc(S)cc([CH]N)n1 + [H] | 75.6
- N-H: CC(C)(C)c1nc(S)cc(C[NH])n1 + [H] | 99.7

### O=[N+]([O-])C1CCO1

- C-H: O=[N+]([O-])[C]1CCO1 + [H] | 92.4
- C-H: O=[N+]([O-])C1[CH]CO1 + [H] | 103.1
- C-H: O=[N+]([O-])C1C[CH]O1 + [H] | 99.2
- C-N: O=[N+][O-] + [CH]1CCO1 | 59.8